Distorted molecules: calculated forces (eV/Å, ±0.009) and positions (Å); atoms in the order of the SMILES, hydrogens last

NCCCCCP(=O)(O)O:

Energy above the relaxed shape: 1.373 eV

atom Fx Fy Fz x y z
N1 -1.946 -2.429 3.141 0.458 1.146 -2.002
C2 -0.471 2.941 -1.326 -0.997 1.189 -1.781
C3 -0.012 -1.981 0.589 -1.459 0.450 -0.578
C4 -7.117 0.741 -1.871 -0.780 0.906 0.752
C5 0.105 -4.098 4.529 -0.758 -0.043 1.792
C6 -1.529 0.100 -0.472 0.045 -1.369 1.443
P7 0.734 1.604 -2.251 1.594 -1.085 0.645
O8 -0.708 -1.548 -0.201 2.276 0.199 0.991
O9 1.951 -0.226 -0.417 2.361 -2.431 0.944
O10 0.543 -0.398 2.139 1.308 -1.221 -0.965
H11 1.015 0.943 -3.864 0.673 1.345 -2.890
H12 0.787 1.138 0.938 0.946 1.728 -1.389
H13 0.340 -0.116 0.694 -1.494 0.844 -2.715
H14 0.158 -1.287 0.089 -1.305 2.295 -1.720
H15 -0.462 0.748 0.471 -1.165 -0.615 -0.799
H16 0.714 0.037 -0.074 -2.568 0.474 -0.495
H17 6.064 2.171 -1.194 0.090 1.224 0.520
H18 0.241 0.210 -0.056 -1.378 1.760 1.091
H19 -0.595 -0.424 -1.481 -0.274 0.372 2.751
H20 1.427 0.802 -0.822 -1.792 -0.419 2.160
H21 0.463 0.857 0.193 -0.554 -2.093 0.830
H22 0.221 -0.222 1.107 0.249 -1.945 2.312
H23 -1.854 0.079 0.608 3.307 -2.425 0.604
H24 -0.066 0.355 -0.471 1.057 -0.347 -1.335

CC(=O)N/C=C\[C@H](C=O)c1ccco1:

Energy above the relaxed shape: 4.749 eV

atom Fx Fy Fz x y z
C1 0.002 -0.014 0.003 -1.894 0.051 3.999
C2 0.045 0.004 0.135 -0.472 -0.085 3.522
O3 -0.059 -0.002 -0.075 0.481 -0.124 4.271
N4 0.103 -0.003 -0.137 -0.334 -0.125 2.151
C5 0.052 -0.046 0.221 0.901 -0.307 1.548
C6 -0.062 -0.368 1.609 1.110 -0.259 0.227
C7 -4.073 -2.641 11.361 0.015 0.062 -0.767
C8 -0.868 -0.583 1.290 -0.947 -1.111 -0.772
O9 -0.093 -0.014 -0.185 -1.935 -1.148 -0.073
C10 3.377 10.681 -19.604 0.587 0.027 -1.870
C11 0.564 -2.928 2.095 0.360 1.355 -3.008
C12 -1.277 0.532 2.048 1.118 1.018 -4.177
C13 -0.219 -0.148 0.669 1.689 -0.182 -3.920
O14 2.419 -4.810 0.945 1.346 -0.619 -2.675
H15 -0.001 0.001 -0.011 -1.972 -0.381 4.991
H16 -0.003 0.011 0.001 -2.143 1.109 4.062
H17 -0.003 0.001 0.006 -2.600 -0.429 3.324
H18 -0.008 -0.014 -0.001 -1.168 -0.190 1.585
H19 0.001 0.039 0.024 1.703 -0.485 2.250
H20 -0.024 0.034 -0.014 2.100 -0.457 -0.154
H21 0.252 0.190 -0.647 -0.548 0.937 -0.434
H22 0.017 0.048 -0.070 -0.673 -1.961 -1.416
H23 -0.076 0.103 0.113 -0.230 2.238 -2.840
H24 -0.023 0.038 0.010 1.224 1.591 -5.080
H25 -0.043 -0.116 0.216 2.335 -0.831 -4.481

C=CCCOC(=O)OCC(F)F:

Energy above the relaxed shape: 2.204 eV

atom Fx Fy Fz x y z
C1 -3.034 -2.413 0.040 -4.241 -1.499 0.046
C2 4.527 1.518 -0.523 -3.336 -0.600 0.104
C3 -3.472 1.107 -2.960 -1.802 -0.924 0.311
C4 -5.429 4.220 -2.298 -0.958 -0.632 -0.873
O5 2.499 -4.402 -0.938 0.339 -0.779 -0.747
C6 7.197 7.235 3.399 0.929 0.048 -0.071
O7 -2.319 -1.313 -0.097 0.666 1.177 0.325
O8 -1.665 -3.598 -1.197 2.318 -0.197 0.036
C9 0.270 0.988 -2.088 3.164 0.610 0.788
C10 -1.147 1.432 0.576 3.623 1.725 -0.165
F11 -0.158 0.072 0.584 4.346 1.255 -1.211
F12 0.365 -0.489 -0.217 4.382 2.621 0.549
H13 -0.064 0.415 -0.106 -5.291 -1.283 -0.087
H14 0.573 -0.118 0.064 -4.099 -2.560 0.177
H15 -0.332 0.302 0.110 -3.518 0.442 -0.082
H16 0.339 -3.829 1.009 -1.729 -1.885 0.575
H17 1.557 2.549 3.465 -1.562 -0.355 1.082
H18 -0.258 -0.639 -0.756 -1.265 -1.223 -1.697
H19 0.199 -2.310 0.639 -1.153 0.507 -1.202
H20 0.300 -0.567 0.023 4.023 0.053 1.104
H21 -0.686 0.882 1.247 2.666 1.012 1.613
H22 0.738 -1.041 0.026 2.764 2.352 -0.534